## Geometry (computed, gas phase, Å, at the energy minimum)

20
C5H12BrNS
N -0.1809 -0.5004 0.6291
H 1.6641 -0.4069 -0.3694
C -0.5461 0.3697 -1.6636
C 0.8524 2.4096 -0.3508
H 0.4501 0.0990 -2.0079
H 0.8994 3.4786 -0.1560
H -1.7901 -0.6978 1.9414
H 1.2154 -2.0242 0.2012
C -0.9972 -0.4738 -0.4929
H -2.0176 -0.2390 -0.2126
S -0.6412 2.1409 -1.3193
H -1.2318 0.2003 -2.4900
H -0.1917 -0.9053 2.6705
H 1.7444 -0.7736 1.3515
C -0.7974 -1.1165 1.7918
H 1.7351 2.1184 -0.9173
C 1.1851 -0.9552 0.4361
Br -1.2755 -2.3922 -1.3009
H -0.8855 -2.2015 1.6679
H 0.8090 1.8698 0.5909

Structure: CSC[C@@H](Br)N(C)C